**Calculated electron affinities of radicals (isolated molecules, 298.15 K, machine-learned potential, ±0.02 eV)**

radical: anion, electron affinity (eV)
[NH]c1nccc(C(=O)O)n1: [NH-]c1nccc(C(=O)O)n1, 3.156
Nc1nccc(C([O])=O)n1: Nc1nccc(C(=O)[O-])n1, 3.747
CC[CH]C(=O)c1cccc([N+](=O)[O-])c1: CC[CH-]C(=O)c1cccc([N+](=O)[O-])c1, 2.404
CN(C)C1C=C[N]C=C1: CN(C)C1C=C[N-]C=C1, 1.743
FC1=Cc2cccc(Br)c2[N]1: Fc1cc2cccc(Br)c2[n-]1, 2.966
COC1[CH]C(=O)N(C#N)C1: COC1[CH-]C(=O)N(C#N)C1, 2.784
COC(=O)[CH]OC(=O)C(N)c1ccccc1: COC(=O)[CH-]OC(=O)C(N)c1ccccc1, 1.981
COC(=O)COC(=O)[C](N)c1ccccc1: COC(=O)COC(=O)[C-](N)c1ccccc1, 1.648
COC(=O)COC(=O)C([NH])c1ccccc1: COC(=O)COC(=O)C([NH-])c1ccccc1, 1.603